# Computed bonds broken and formed (gas phase, 298.15 K, bond dissociation enthalpies in kJ/mol, machine-learned potential, ±2 kJ/mol)

CCc1ccc2nc(C3CC3)[nH]c2c1 + ClCl → ClCCc1ccc2nc(C3CC3)[nH]c2c1 + Cl
Broken: C-H in CCc1ccc2nc(C3CC3)[nH]c2c1 425, Cl-Cl in ClCl 242
Formed: C-Cl in ClCCc1ccc2nc(C3CC3)[nH]c2c1 357, H-Cl in Cl 431
ΔH = 667 - 788 = -121 kJ/mol

NC(CO)C[N+](=O)[O-] + CCl → CC[N+](=O)[O-] + NC(Cl)CO
Broken: C-C in NC(CO)C[N+](=O)[O-] 355, C-Cl in CCl 350
Formed: C-C in CC[N+](=O)[O-] 381, C-Cl in NC(Cl)CO 352
ΔH = 705 - 733 = -28 kJ/mol

C#CCC(=O)Cc1ccccc1 + CCl → CCC(=O)Cc1ccccc1 + C#CCl
Broken: C-C in C#CCC(=O)Cc1ccccc1 496, C-Cl in CCl 350
Formed: C-C in CCC(=O)Cc1ccccc1 354, C-Cl in C#CCl 459
ΔH = 846 - 813 = 33 kJ/mol